Calculated electron affinities of radicals (isolated molecules, 298.15 K, ±0.5 kcal/mol)

radical,anion,electron affinity (kcal/mol)
COC(=O)C=CCO[O],COC(=O)C=CCO[O-],38.1